Computed conformers of CNc1ncc(C(=O)N(CN)c2cnc(CN)nc2OC)s1 (isolated molecules, atoms numbered as in the SMILES, hydrogens last, machine-learned potential, ±0.4 kJ/mol)

conformer,shape,ΔE (kJ/mol)
1,C1-N2-C3-N4 -167°; C5-C6-C7-O8 159°; C6-C7-N9-C10 172°; C7-N9-C10-N11 -67°; N9-C10-N11-H30 65°,0.0
2,C1-N2-C3-N4 169°; C5-C6-C7-O8 161°; C6-C7-N9-C10 -180°; C7-N9-C10-N11 -70°; N9-C10-N11-H30 -57°,1.7
3,C1-N2-C3-N4 12°; C5-C6-C7-O8 157°; C6-C7-N9-C10 178°; C7-N9-C10-N11 72°; N9-C10-N11-H30 -60°,3.4
4,C1-N2-C3-N4 12°; C5-C6-C7-O8 159°; C6-C7-N9-C10 175°; C7-N9-C10-N11 75°; N9-C10-N11-H30 60°,4.7
5,C1-N2-C3-N4 12°; C5-C6-C7-O8 -162°; C6-C7-N9-C10 -177°; C7-N9-C10-N11 83°; N9-C10-N11-H30 -76°,9.9